Relaxed molecules: calculated positions (Å); atoms in no particular order

{"atoms": ["H", "C", "H", "H", "O", "H", "C", "H", "C", "H", "F", "F", "C", "C", "N", "C", "H", "C", "C", "H", "C", "H", "H", "F"],
 "positions": [[-1.159, -0.73, 2.096], [0.672, 0.277, 0.477], [-1.857, 2.29, -0.59], [-0.642, 1.656, 1.466], [-0.638, -0.98, 2.864], [0.626, -0.35, -2.866], [-0.693, 1.004, -1.852], [1.832, -0.99, -0.807], [1.023, -0.274, -0.757], [0.219, -2.312, 0.681], [-2.655, 1.795, -2.881], [-0.779, 2.486, -3.675], [0.348, 0.084, -1.917], [0.662, -1.341, 2.411], [0.697, -2.496, 1.555], [-1.388, 1.433, -3.109], [1.377, 0.667, 2.453], [-0.371, 1.207, 0.52], [1.363, -0.154, 1.739], [2.391, -0.444, 1.523], [-1.052, 1.57, -0.635], [1.201, -1.587, 3.325], [0.228, -3.271, 2.004], [-1.409, 0.46, -4.027]]}

SMILES: N[C@H](O)Cc1ccc(C(F)(F)F)cc1

{"atoms": ["H", "O", "H", "H", "H", "O", "H", "C", "H", "C", "C", "C", "H", "O", "C", "N"],
 "positions": [[-0.618, -1.066, 0.115], [1.195, -0.273, 2.006], [-0.544, -1.32, 2.429], [0.718, -2.244, 1.578], [0.94, -1.803, 3.288], [-0.883, 0.492, -3.463], [-0.707, 2.47, -2.229], [0.531, -1.484, 2.336], [-0.415, 2.602, -0.391], [-0.428, 0.671, -1.185], [0.819, 0.308, 0.857], [-0.521, 1.998, -1.279], [1.38, 1.216, 0.68], [-0.678, -1.329, -2.312], [-0.108, -0.125, -0.009], [-0.68, -0.112, -2.422]]}

SMILES: C=C(/C=C/OC)[N+](=O)[O-]

{"atoms": ["H", "C", "H", "H", "C", "C", "H", "C", "H", "C", "H", "C", "H", "H", "O", "O", "H", "N", "O", "H", "C", "H", "H", "H"],
 "positions": [[-2.532, 0.397, -1.002], [1.802, -0.384, 0.814], [0.559, -2.388, -2.905], [1.028, 0.291, -1.039], [0.009, -1.719, -2.247], [0.674, -1.721, -0.891], [-0.456, 1.154, 2.973], [-0.007, 1.02, 1.993], [1.379, -0.292, 2.896], [0.81, -0.258, 1.964], [2.445, 0.494, 0.775], [-2.295, 1.452, -0.873], [-3.115, 1.91, -0.325], [2.426, -1.26, 0.985], [0.749, -2.73, -0.209], [-1.135, 0.966, 1.094], [-0.036, -0.729, -2.698], [1.188, -0.534, -0.489], [-0.032, 2.157, -0.466], [-2.175, 1.932, -1.838], [-1.026, 1.584, -0.085], [0.596, 1.892, 1.748], [-0.998, -2.117, -2.138], [0.143, -1.12, 1.966]]}

SMILES: CC(=O)NCCCOC(C)=O

{"atoms": ["H", "H", "C", "O", "C", "C", "H", "N", "H", "H"],
 "positions": [[-1.44, -0.037, 0.231], [0.464, 2.157, 0.743], [-0.457, 0.419, 0.199], [1.211, -2.436, -1.077], [0.585, -0.309, -0.248], [0.356, -1.675, -0.67], [-1.185, 2.08, 1.136], [-0.427, 1.724, 0.585], [-0.699, -2.007, -0.597], [1.591, 0.087, -0.301]]}

SMILES: N/C=C/C=O

{"atoms": ["H", "H", "H", "H", "C", "H", "C", "H", "H", "O", "C", "H", "C", "C", "C", "H", "H", "C", "C", "C", "H", "H", "C", "C", "C", "H", "H", "C", "C", "O"],
 "positions": [[-0.331, 1.998, 2.527], [2.781, 0.315, -1.795], [-1.946, -2.412, 1.262], [-1.354, 1.442, -4.238], [0.362, -0.057, 2.459], [1.192, -0.604, 2.009], [0.709, 0.812, -1.645], [0.728, 1.012, -5.503], [-0.437, -4.059, 4.859], [-2.234, -0.05, -0.015], [0.725, 0.956, -4.424], [1.324, 1.858, 1.915], [-1.293, 0.153, 0.711], [0.346, 1.383, 1.928], [-0.226, 1.248, 0.53], [0.47, -0.109, 3.539], [-0.626, 2.165, 0.098], [-0.989, -2.143, 1.709], [-0.441, 1.201, -3.713], [-0.593, -3.517, 3.959], [2.805, 0.433, -4.272], [-1.391, 1.273, -1.788], [1.889, 0.629, -3.733], [-0.966, -0.639, 1.973], [-0.463, 1.128, -2.321], [-1.758, -0.396, 2.688], [-0.211, -2.391, 0.985], [-0.774, -2.911, 2.933], [1.885, 0.557, -2.349], [0.82, 0.719, -0.282]]}

SMILES: C#CC[C@H]1CC[C@@H](Oc2ccccc2)C1=O

{"atoms": ["O", "H", "C", "C", "C", "C", "H", "H", "C", "H", "H", "H", "H", "C", "F", "C", "O", "C", "H", "N", "H", "H", "C", "H", "H", "C", "H", "H"],
 "positions": [[-0.4, -2.606, 0.959], [2.221, -2.349, -0.829], [1.077, -0.792, 1.35], [-2.832, 3.403, -1.706], [-1.645, 1.413, -0.15], [0.384, 0.278, 0.556], [-3.359, 2.507, -2.037], [-3.058, 4.226, -2.375], [1.109, 1.121, -0.291], [-1.58, -0.203, 1.251], [0.672, -0.838, 2.363], [2.186, 1.021, -0.344], [-0.596, -3.221, 0.246], [0.938, -2.191, 0.738], [3.171, -2.868, 1.257], [1.832, -3.181, 1.468], [-1.43, 3.224, -1.766], [0.483, 2.091, -1.056], [1.657, -4.185, 1.084], [1.223, -2.282, -0.675], [-2.717, 1.512, -0.077], [1.045, 2.746, -1.705], [-0.902, 2.242, -0.987], [2.141, -0.565, 1.427], [-3.153, 3.658, -0.695], [-0.997, 0.442, 0.611], [1.635, -3.144, 2.538], [0.89, -1.455, -1.155]]}

SMILES: COc1ccc(C[C@](N)(O)CF)cc1

{"atoms": ["H", "C", "C", "H", "C", "O", "C", "C", "C", "H", "H", "C", "H", "H", "H", "H", "H", "H", "C", "H", "H", "C"],
 "positions": [[-1.017, 1.669, -2.894], [1.507, -1.258, -0.835], [-0.411, -0.873, 3.601], [1.609, 0.887, -2.766], [-0.339, 1.854, -2.056], [0.787, -2.481, -0.746], [0.617, -0.099, -1.146], [-0.52, -0.533, 2.185], [0.786, 0.853, -2.064], [-1.323, -1.35, 3.955], [0.263, -2.441, 0.057], [-1.02, 1.58, -0.706], [2.039, -1.067, 0.103], [0.419, -1.557, 3.771], [2.247, -1.387, -1.622], [-0.559, 2.196, 0.065], [0.003, 2.885, -2.144], [-2.09, 1.777, -0.706], [-0.694, 0.103, -0.403], [-1.446, -0.546, -0.865], [-0.241, 0.021, 4.198], [-0.622, -0.232, 1.019]]}

SMILES: CC#C[C@H]1CCC=C1CO

{"atoms": ["C", "H", "F", "O", "O", "C", "C", "C", "F", "H", "C", "H", "H", "H", "H", "H", "C", "C", "H", "C", "O", "H", "H"],
 "positions": [[0.604, -2.181, -1.499], [-1.875, 3.787, -1.057], [1.416, -1.343, -2.189], [-1.162, -2.225, 0.11], [0.708, 2.171, 0.125], [-1.51, 1.971, 0.233], [0.16, 3.183, -0.602], [-1.191, 3.114, -0.572], [1.416, -3.117, -0.911], [0.856, 3.856, -1.066], [-0.168, -1.403, -0.451], [-2.486, 1.595, 0.484], [0.695, 0.539, 2.263], [-0.871, -0.168, 1.876], [-0.663, -0.587, -0.979], [1.69, -2.457, 1.122], [-0.327, 1.439, 0.632], [0.035, 0.253, 1.444], [1.637, -0.403, 0.165], [0.745, -0.824, 0.633], [1.093, -1.846, 1.562], [-0.753, -2.65, 0.874], [-0.046, -2.705, -2.197]]}

SMILES: O[C@H](Cc1ccco1)[C@H](O)C(F)F